Conformers (calculated, gas phase, atoms numbered as in the SMILES, hydrogens last, ±0.1 kcal/mol)

N#Cc1ccc(C[P@@H]C2CCC2)cc1

conformer  shape                                                  energy above the lowest (kcal/mol)
1          C5-C6-C7-P8 71°; C6-C7-P8-C9 71°; C7-P8-C9-C10 56°     0.00
2          C5-C6-C7-P8 75°; C6-C7-P8-C9 73°; C7-P8-C9-C10 161°    0.01
3          C5-C6-C7-P8 95°; C6-C7-P8-C9 -48°; C7-P8-C9-C10 -176°  0.02
4          C5-C6-C7-P8 -112°; C6-C7-P8-C9 66°; C7-P8-C9-C10 -90°  0.50
5          C5-C6-C7-P8 98°; C6-C7-P8-C9 -166°; C7-P8-C9-C10 55°   0.59

COc1nc(-c2ccccc2)cc(C(C)(C)C)n1

conformer  shape                                                     energy above the lowest (kcal/mol)
1          C1-O2-C3-N4 180°; N4-C5-C6-C7 159°; C12-C13-C14-C15 -1°   0.00
2          C1-O2-C3-N4 1°; N4-C5-C6-C7 158°; C12-C13-C14-C15 -1°     0.06
3          C1-O2-C3-N4 1°; N4-C5-C6-C7 -23°; C12-C13-C14-C15 178°    0.90
4          C1-O2-C3-N4 180°; N4-C5-C6-C7 18°; C12-C13-C14-C15 -178°  1.07

COCC#CCC(C)C

conformer  shape                               energy above the lowest (kcal/mol)
1          C1-O2-C3-C4 -65°; C5-C6-C7-C8 -62°  0.00
2          C1-O2-C3-C4 -66°; C5-C6-C7-C8 175°  0.00
3          C1-O2-C3-C4 66°; C5-C6-C7-C8 175°   0.00
4          C1-O2-C3-C4 -65°; C5-C6-C7-C8 62°   0.10
5          C1-O2-C3-C4 66°; C5-C6-C7-C8 -62°   0.15

CSCC#CCC#N

conformer  shape              energy above the lowest (kcal/mol)
1          C1-S2-C3-C4 62°    0.00
2          C1-S2-C3-C4 63°    0.11
3          C1-S2-C3-C4 -63°   0.30
4          C1-S2-C3-C4 -179°  1.36

CC(C)(CNO)[C@@H]1CCNc2cncc(C(=O)O)c21

conformer  shape                                                                                          energy above the lowest (kcal/mol)
1          C1-C2-C4-N5 60°; C2-C4-N5-O6 172°; C4-N5-O6-H29 126°; C1-C2-C7-C8 -165°; C14-C15-C16-O17 146°  0.00
2          C1-C2-C4-N5 57°; C2-C4-N5-O6 -96°; C4-N5-O6-H29 124°; C1-C2-C7-C8 77°; C14-C15-C16-O17 146°    0.85
3          C1-C2-C4-N5 78°; C2-C4-N5-O6 -60°; C4-N5-O6-H29 -128°; C1-C2-C7-C8 75°; C14-C15-C16-O17 147°   1.41
4          C1-C2-C4-N5 68°; C2-C4-N5-O6 93°; C4-N5-O6-H29 -126°; C1-C2-C7-C8 -174°; C14-C15-C16-O17 147°  1.72
5          C1-C2-C4-N5 -53°; C2-C4-N5-O6 93°; C4-N5-O6-H29 -128°; C1-C2-C7-C8 -102°; C14-C15-C16-O17 53°  1.88

CC(=O)NCNC(=O)C[N+](=O)[O-]

conformer  shape                                                                                                                     energy above the lowest (kcal/mol)
1          C1-C2-N4-C5 -176°; C2-N4-C5-N6 72°; N4-C5-N6-C7 71°; C5-N6-C7-O8 4°; N6-C7-C9-N10 -26°; hydrogen bond N6-H···O12 2.12 Å   0.00
2          C1-C2-N4-C5 174°; C2-N4-C5-N6 -72°; N4-C5-N6-C7 -69°; C5-N6-C7-O8 -4°; N6-C7-C9-N10 28°; hydrogen bond N6-H···O11 2.12 Å  0.01
3          C1-C2-N4-C5 -176°; C2-N4-C5-N6 73°; N4-C5-N6-C7 73°; C5-N6-C7-O8 7°; N6-C7-C9-N10 44°; hydrogen bond N6-H···O12 2.10 Å    0.38
4          C1-C2-N4-C5 -167°; C2-N4-C5-N6 62°; N4-C5-N6-C7 70°; C5-N6-C7-O8 16°; N6-C7-C9-N10 99°                                    0.90
5          C1-C2-N4-C5 -177°; C2-N4-C5-N6 67°; N4-C5-N6-C7 78°; C5-N6-C7-O8 5°; N6-C7-C9-N10 -114°                                   2.54